Reaction thermochemistry (computed, gas phase, 298.15 K, ±2 kJ/mol)

| reaction | type | reaction enthalpy (kJ/mol) | Gibbs energy of reaction (kJ/mol) |
| --- | --- | --- | --- |
| N#Cc1nnn(C#N)c1Br + water, O -> N#Cn1nnc(C(N)=O)c1Br | addition of water to the C≡N bond | -106 | -59 |
| C1=C(C2CO2)CCC1 + water, O -> OC1(C2CO2)CCCC1 | addition of water to the C=C bond | -49 | 0 |
| C1=C(C2CO2)CCC1 + hydrogen chloride, Cl -> ClC1CCCC1C1CO1 | addition of hydrogen chloride to the C=C bond | -56 | -10 |
| OCC[SiH2]CC(F)F + chlorine, ClCl -> OCC(Cl)[SiH2]CC(F)F + hydrogen chloride, Cl | chlorination of a saturated carbon | -116 | -113 |
| OCC[SiH2]CC(F)F + methane, C -> CC[SiH2]CC(F)F + methanol, CO | exchange of groups with methane | 31 | 21 |